**Geometry (calculated, isolated molecules, Å, at the energy minimum)**

39
C12H23NO2Si
N 1.725 -2.187 -0.657
C -0.005 1.929 1.693
C -0.737 -1.334 -3.037
C 2.324 2.323 1.010
H 1.148 4.019 0.320
H -0.832 2.732 -0.156
C 0.401 -2.844 -0.635
H -2.043 1.322 1.973
H 2.968 1.615 0.491
H -2.529 -3.613 -1.505
O 2.169 -1.754 0.399
H 1.705 2.994 -0.998
H 0.257 -0.925 -3.215
H 2.975 3.064 1.471
C 0.120 0.861 -0.599
H -1.962 0.381 -0.424
H 0.231 -3.178 0.385
H -0.015 -0.908 1.537
H -3.428 -2.114 -1.296
H -2.707 -2.908 0.103
C -0.950 -0.394 1.302
H -0.832 -2.247 -3.626
O 2.279 -2.072 -1.741
H 0.084 1.083 -1.669
C -2.557 -2.674 -0.951
H 1.620 0.513 1.996
Si -1.001 -1.682 -1.228
C 1.334 2.984 0.028
C -1.045 0.896 2.113
H -0.943 0.677 3.179
H 1.682 1.892 3.076
H 1.091 0.391 -0.414
H -0.256 2.883 2.168
H -1.473 -0.617 -3.405
C 1.451 1.589 2.055
C -1.002 -0.112 -0.207
H -1.762 -1.065 1.596
H 0.467 -3.694 -1.311
C 0.047 2.174 0.180
SMILES: C[Si](C)(C[N+](=O)[O-])[C@H]1CC[C@H]2CCC[C@H]2C1

39
C12H23NO2Si
H -0.353 3.545 0.913
C -0.224 0.257 0.388
H -1.902 0.225 3.218
H 1.377 1.137 3.956
H -2.330 0.699 0.058
N 1.079 -0.812 3.315
C 1.080 0.243 -0.422
C -1.656 1.249 2.937
H 1.857 -0.368 -2.317
H 1.916 -2.531 -1.400
C 0.397 3.070 1.546
H -2.376 0.045 -2.330
H 1.353 3.118 1.024
C -0.263 -1.440 -3.545
H -2.498 1.660 2.378
H -1.752 -1.259 -1.337
C 1.323 0.612 3.005
C -1.396 0.684 -0.508
C -0.261 -0.280 -2.551
C -1.531 -0.252 -1.705
H 0.748 -3.362 -3.290
H 0.480 3.660 2.460
H 1.900 -0.140 0.189
C 0.145 -2.668 -2.707
H -0.736 -3.218 -2.379
H 1.336 1.272 -0.696
H -1.549 1.828 3.856
H 2.273 0.663 2.480
H 0.396 -2.344 -0.561
H -0.157 0.686 -3.055
C 0.917 -2.108 -1.490
H 0.482 -1.253 -4.321
H -0.428 -0.764 0.736
O 0.427 -1.072 4.317
O 1.497 -1.644 2.520
C 0.978 -0.585 -1.701
H -1.226 -1.569 -4.041
Si -0.093 1.311 1.928
H -1.227 1.706 -0.868
SMILES: C[Si](C)(C[N+](=O)[O-])[C@H]1CC[C@@H]2CCC[C@@H]2C1

50
C16H28N2O4
H -2.154 -0.295 -0.462
C -0.787 0.823 0.567
C 1.108 0.713 2.274
C -0.962 2.328 0.813
H 3.189 -2.990 -0.313
H 0.966 -4.063 -0.178
C 0.388 2.953 1.240
H 2.496 -0.617 -0.196
N -2.067 0.096 0.469
C 1.739 -1.398 -0.297
H 0.985 -0.674 -2.128
H 0.046 1.062 -2.803
H -2.587 -0.746 2.334
H -1.529 1.142 -2.017
H -2.315 -1.943 1.043
C 0.569 -0.845 -1.124
H 0.446 2.476 3.324
H -0.597 -3.947 -2.104
H -1.362 2.851 -0.051
C -0.470 -1.963 -1.298
O -2.553 -2.568 -2.200
H -0.202 6.039 0.725
H 0.519 -2.889 -2.960
H -0.346 2.424 -1.775
C -0.286 0.280 1.908
N -1.632 -1.469 -2.045
C 0.123 0.587 -0.683
H 1.077 1.074 -0.465
C -0.468 1.348 -1.885
O 0.102 4.898 2.655
C 0.166 -3.182 -1.965
C 1.333 -3.719 -1.149
H 1.061 2.931 0.380
C 1.033 2.240 2.436
O -0.021 5.137 0.433
H 2.028 2.652 2.605
C -1.986 -0.990 1.453
C 0.157 4.407 1.557
H 2.805 -2.353 -1.905
O -0.622 -1.096 1.866
H -0.833 -2.261 -0.315
H 1.390 -1.652 0.704
H 1.839 0.435 1.520
H -1.330 -1.278 -2.998
H 1.415 0.260 3.217
H -0.946 0.731 2.667
H 1.774 -4.584 -1.647
H -1.687 2.447 1.621
H -3.384 -2.185 -1.911
C 2.371 -2.628 -0.938
SMILES: C[C@H]([C@H]1CCCC[C@@H]1NO)[C@]12C[C@@H](C(=O)O)CC[C@@H]1OCN2

19
C5H12O2
C -0.197 -0.123 -1.782
O 0.699 -0.983 0.181
H -1.812 -0.428 1.255
H -0.070 -1.797 1.936
H 0.730 -0.219 2.112
H 1.144 2.681 0.606
C 0.752 -1.172 1.583
H 1.075 2.160 -1.086
C -1.700 -0.552 0.181
H 1.691 -1.678 1.788
H 0.829 0.071 -2.084
H -1.862 -1.595 -0.084
C 1.066 1.819 -0.049
O -0.154 1.179 0.278
C -0.320 -0.114 -0.270
H -0.852 0.633 -2.211
H 1.916 1.157 0.117
H -0.483 -1.101 -2.163
H -2.452 0.061 -0.310
SMILES: COC(C)(C)OC